Calculated acidities of Nn1ccc(=O)cc1 (gas phase, 298.15 K, ±1.9 kJ/mol)

| ion formed | atom | deprotonation enthalpy (kJ/mol) |
| --- | --- | --- |
| [NH-]n1ccc(=O)cc1 | N | 1486.3 |